Calculated positions (Å), molecules relaxed and distorted. Atoms in the order of the SMILES, hydrogens last

NCC/C(=N/O)OC(F)(F)F

Relaxed:
N1: at (2.312, 0.080, -0.816)
C2: at (1.102, -0.187, -1.586)
C3: at (-0.124, 0.350, -0.866)
C4: at (-0.448, -0.398, 0.388)
N5: at (0.225, -1.420, 0.731)
O6: at (-0.252, -2.012, 1.899)
O7: at (-1.555, -0.059, 1.142)
C8: at (-1.954, 1.229, 1.221)
F9: at (-2.883, 1.295, 2.153)
F10: at (-0.957, 2.046, 1.549)
F11: at (-2.480, 1.676, 0.081)
H12: at (2.355, -0.553, -0.029)
H13: at (3.130, -0.093, -1.382)
H14: at (0.951, -1.246, -1.815)
H15: at (1.183, 0.347, -2.532)
H16: at (-0.998, 0.294, -1.519)
H17: at (0.041, 1.401, -0.630)
H18: at (0.353, -2.749, 2.008)

0.616 eV higher:
N1: at (2.315, 0.074, -0.807)
C2: at (1.074, -0.224, -1.621)
C3: at (-0.142, 0.362, -0.871)
C4: at (-0.446, -0.426, 0.460)
N5: at (0.191, -1.436, 0.758)
O6: at (-0.227, -1.974, 1.893)
O7: at (-1.557, -0.032, 1.145)
C8: at (-1.941, 1.226, 1.201)
F9: at (-2.888, 1.288, 2.117)
F10: at (-0.951, 2.055, 1.572)
F11: at (-2.467, 1.669, 0.106)
H12: at (2.347, -0.513, -0.031)
H13: at (3.101, -0.085, -1.365)
H14: at (0.914, -1.227, -1.787)
H15: at (1.189, 0.334, -2.516)
H16: at (-0.997, 0.263, -1.512)
H17: at (0.059, 1.349, -0.608)
H18: at (0.356, -2.728, 2.023)

CCC(C)(C)CCO

Relaxed:
C1: at (1.996, 1.086, -0.013)
C2: at (0.709, 0.941, 0.788)
C3: at (-0.517, 0.451, 0.002)
C4: at (-1.679, 0.293, 0.982)
C5: at (-0.918, 1.488, -1.048)
C6: at (-0.244, -0.872, -0.727)
C7: at (0.227, -2.018, 0.142)
O8: at (0.394, -3.145, -0.714)
H9: at (2.326, 0.132, -0.423)
H10: at (2.798, 1.465, 0.620)
H11: at (1.879, 1.780, -0.844)
H12: at (0.452, 1.906, 1.235)
H13: at (0.886, 0.261, 1.626)
H14: at (-1.936, 1.257, 1.423)
H15: at (-2.566, -0.091, 0.475)
H16: at (-1.433, -0.387, 1.798)
H17: at (-1.104, 2.457, -0.582)
H18: at (-0.144, 1.615, -1.804)
H19: at (-1.830, 1.177, -1.557)
H20: at (0.501, -0.716, -1.509)
H21: at (-1.160, -1.189, -1.232)
H22: at (1.175, -1.770, 0.628)
H23: at (-0.507, -2.239, 0.921)
H24: at (0.692, -3.884, -0.183)

2.222 eV higher:
C1: at (2.089, 1.085, -0.004)
C2: at (0.633, 0.987, 0.823)
C3: at (-0.638, 0.538, 0.039)
C4: at (-1.759, 0.302, 1.013)
C5: at (-0.903, 1.415, -1.087)
C6: at (-0.287, -0.783, -0.719)
C7: at (0.248, -1.974, 0.169)
O8: at (0.426, -3.058, -0.661)
H9: at (2.312, 0.048, -0.423)
H10: at (2.751, 1.581, 0.704)
H11: at (1.953, 1.748, -0.874)
H12: at (0.427, 1.894, 1.278)
H13: at (0.941, 0.361, 1.591)
H14: at (-1.968, 1.261, 1.336)
H15: at (-2.598, -0.162, 0.491)
H16: at (-1.331, -0.420, 1.828)
H17: at (-1.247, 2.506, -0.624)
H18: at (-0.087, 1.763, -1.833)
H19: at (-1.863, 1.098, -1.470)
H20: at (0.537, -0.720, -1.513)
H21: at (-1.153, -1.278, -1.319)
H22: at (1.123, -1.775, 0.738)
H23: at (-0.546, -2.247, 0.854)
H24: at (0.577, -3.834, -0.243)